**Calculated isomers of C12H24O2 (isolated molecules, 298.15 K, from a machine-learned potential, ±3 kJ/mol)**

isomer,ΔH relative to the lowest isomer listed (kJ/mol)
CC(C)(C)CO[C@H]1CC[C@@H](CCO)C1,0
CO[C@H]1CCCOC[C@@H]1[C@@H](C)C(C)C,63